**Heats of reaction, calculated (gas phase, 298.15 K, machine-learned potential, ±0.03 eV)**

| reaction | type | heat of reaction (eV) |
| --- | --- | --- |
| C#CC1CCN(Cl)C(=O)C1 + C (methane) -> C#C (acetylene) + CC1CCN(Cl)C(=O)C1 | exchange of groups with methane | 0.228 |
| C#CC1CCN(F)C(=O)C1 + ClCl (chlorine) -> C#CC1(Cl)CCN(F)C(=O)C1 + Cl (hydrogen chloride) | chlorination of a saturated carbon | -1.210 |
| C#CC1CCN(N)C(=O)C1 + ClCl (chlorine) -> C#CC1(Cl)CCN(N)C(=O)C1 + Cl (hydrogen chloride) | chlorination of a saturated carbon | -1.238 |
| C#CC1CCN(NC(C)=O)C(=O)C1 + [H][H] (hydrogen) -> C=CC1CCN(NC(C)=O)C(=O)C1 | hydrogenation of the C#C bond to C=C | -1.773 |